**Computed electron affinities of radicals (gas phase, 298.15 K, ±0.6 kcal/mol)**

radical: anion, electron affinity (kcal/mol)
C[N]c1c(C)cccc1N: C[N-]c1c(C)cccc1N, 30.8
C[N]Cc1nnon1: C[N-]Cc1nnon1, 34.8
CNc1c(C)cccc1[NH]: CNc1c(C)cccc1[NH-], 36.0
C[N]Cc1nnc[nH]1: C[N-]Cc1nnc[nH]1, 36.2
C[N]Cc1nnc(S)[nH]1: C[N-]Cc1nnc(S)[nH]1, 38.2
C[N]Nc1nnc(C(CCl)S(C)(=O)=O)nc1Br: C[N-]Nc1nnc(C(CCl)S(C)(=O)=O)nc1Br, 42.0
CNS(=O)(=O)[C]1CCC(CO)C1: CNS(=O)(=O)[C-]1CCC(CO)C1, 43.1
C[N]N(CC(N)=O)c1nnon1: C[N-]N(CC(N)=O)c1nnon1, 44.9
CNS(=O)(=O)[C]1Cc2ccc(C(C)=O)cc2O1: CNS(=O)(=O)[C-]1Cc2ccc(C(C)=O)cc2O1, 45.5
C[N]c1c(C(=O)O)[nH]c(OC)c1F: C[N-]c1c(C(=O)O)[nH]c(OC)c1F, 46.7
CNN([CH]C(N)=O)c1nnon1: CNN([CH-]C(N)=O)c1nnon1, 49.7
CNC1=C(C(=O)O)[N]C(OC)=C1F: CNc1c(C(=O)O)[n-]c(OC)c1F, 54.5
[CH2]C(=O)c1ccc2c(c1)OC(S(=O)(=O)NC)C2: [CH2-]C(=O)c1ccc2c(c1)OC(S(=O)(=O)NC)C2, 55.3
CNS(=O)(=O)C1CCC(C[O])C1: CNS(=O)(=O)C1CCC(C[O-])C1, 56.3
CN[N]c1nnc(C(CCl)S(C)(=O)=O)nc1Br: CN[N-]c1nnc(C(CCl)S(C)(=O)=O)nc1Br, 58.9
CNS(=O)(=O)c1noc(C(C(N)=O)[N+](=O)[O-])c1[N]N: CNS(=O)(=O)c1noc(C(C(N)=O)[N+](=O)[O-])c1[N-]N, 62.2
CNCc1nnc([S])[nH]1: CNCc1nnc([S-])[nH]1, 62.3
[CH2]S(=O)(=O)C(CCl)c1nnc(NNC)c(Br)n1: [CH2-]S(=O)(=O)C(CCl)c1nnc(NNC)c(Br)n1, 65.1
CNc1c(C([O])=O)[nH]c(OC)c1F: CNc1c(C(=O)[O-])[nH]c(OC)c1F, 66.4
CNNc1nnc([C](CCl)S(C)(=O)=O)nc1Br: CNNc1nnc([C-](CCl)S(C)(=O)=O)nc1Br, 73.4
C[N]S(=O)(=O)C1CCC(CO)C1: C[N-]S(=O)(=O)C1CCC(CO)C1, 73.6
CNCC1=NN=C(S)[N]1: CNCc1nnc(S)[n-]1, 75.4
C[N]S(=O)(=O)C1Cc2ccc(C(C)=O)cc2O1: C[N-]S(=O)(=O)C1Cc2ccc(C(C)=O)cc2O1, 77.5
CNCC1=NN=C[N]1: CNCc1nnc[n-]1, 78.9
CNS(=O)(=O)c1c(F)c(CCl)c2c(S)nc([NH])nc2c1Cl: CNS(=O)(=O)c1c(F)c(CCl)c2c(S)nc([NH-])nc2c1Cl, 79.5
C[N]S(=O)(=O)c1c(F)c(CCl)c2c(S)nc(N)nc2c1Cl: C[N-]S(=O)(=O)c1c(F)c(CCl)c2c(S)nc(N)nc2c1Cl, 80.4
CNN(CC([NH])=O)c1nnon1: CNN(CC([NH-])=O)c1nnon1, 80.7
C[N]S(=O)(=O)c1nnc([Si](C)(C)C)s1: C[N-]S(=O)(=O)c1nnc([Si](C)(C)C)s1, 81.6
CNS(=O)(=O)c1c(F)c(CCl)c2c([S])nc(N)nc2c1Cl: CNS(=O)(=O)c1c(F)c(CCl)c2c([S-])nc(N)nc2c1Cl, 86.6
C[N]S(=O)(=O)c1noc(C(C(N)=O)[N+](=O)[O-])c1NN: C[N-]S(=O)(=O)c1noc(C(C(N)=O)[N+](=O)[O-])c1NN, 89.2